## Bonds broken and formed (calculated, gas phase, 298.15 K, bond dissociation enthalpies in kcal/mol, machine-learned potential, ±0.5 kcal/mol)

O=C(O)c1csnn1 + hydrogen chloride (Cl) -> O=C(O)c1nnsc1Cl + hydrogen ([H][H]): ΔH 23.1 kcal/mol
  broken: C-H in O=C(O)c1csnn1 121.0, Cl-H in hydrogen chloride (Cl) 103.0
  formed: C-Cl in O=C(O)c1nnsc1Cl 96.8, H-H in hydrogen ([H][H]) 104.1